Electron affinities of radicals (computed, gas phase, 298.15 K, machine-learned potential, ±2 kJ/mol):

radical: anion | electron affinity (kJ/mol)
CS(=O)(=O)[CH]C(CO)c1ccncc1: CS(=O)(=O)[CH-]C(CO)c1ccncc1 | 250.0
[CH2]S(=O)(=O)CC(CO)c1ccncc1: [CH2-]S(=O)(=O)CC(CO)c1ccncc1 | 271.4
CS(=O)(=O)CC(C[O])c1ccncc1: CS(=O)(=O)CC(C[O-])c1ccncc1 | 295.9